## Bonds broken and formed, calculated (gas phase, 298.15 K, bond dissociation enthalpies in kcal/mol, from a machine-learned potential, ±0.6 kcal/mol)

CSc1cccc(NCc2ccccc2)c1 + methane, C -> CNCc1ccccc1 + methylthiobenzene, CSc1ccccc1: ΔH 13.3 kcal/mol
  broken: N-C in CSc1cccc(NCc2ccccc2)c1 102.1, C-H in methane, C 104.7
  formed: N-C in CNCc1ccccc1 82.0, C-H in methylthiobenzene, CSc1ccccc1 111.5

C#CCOC(=O)c1cccc(CC)c1 + hydrogen fluoride, F -> CCc1cccc(F)c1 + C#CCOC=O: ΔH 18.6 kcal/mol
  broken: C-C in C#CCOC(=O)c1cccc(CC)c1 108.4, F-H in hydrogen fluoride, F 136.3
  formed: C-F in CCc1cccc(F)c1 126.6, C-H in C#CCOC=O 99.5